Distorted molecules: computed positions (Å) and forces (eV/Å, ±0.009); atoms in the order of the SMILES, hydrogens last

C#C[C@H](O)/C=C/C(=O)C(C)C

Energy above the relaxed shape: 0.993 eV

atom x y z Fx Fy Fz
C1 1.561 -3.437 1.024 -0.010 -0.017 0.013
C2 1.952 -2.669 0.183 0.004 0.006 0.000
C3 2.448 -1.714 -0.817 -0.006 -0.008 -0.003
O4 3.815 -1.391 -0.600 -0.008 -0.001 -0.009
C5 1.622 -0.461 -0.898 0.029 0.023 -0.029
C6 0.534 -0.196 -0.175 -0.026 0.010 0.022
C7 -0.191 1.100 -0.325 0.033 -0.088 -0.099
O8 0.199 1.962 -1.085 -0.010 0.023 0.009
C9 -1.448 1.258 0.505 -0.353 0.036 0.229
C10 -2.531 0.338 -0.067 -2.861 0.219 2.140
C11 -1.912 2.703 0.548 0.002 0.007 0.005
H12 1.224 -4.128 1.757 0.005 0.007 -0.007
H13 2.435 -2.200 -1.794 0.003 0.005 0.003
H14 3.883 -0.987 0.269 0.002 0.003 0.007
H15 1.981 0.281 -1.604 -0.004 -0.015 0.011
H16 0.156 -0.917 0.539 0.001 -0.009 0.009
H17 -1.206 0.913 1.516 0.009 0.004 -0.028
H18 -3.694 0.396 0.740 3.655 -0.209 -2.589
H19 -2.204 -0.700 -0.116 -0.236 -0.020 0.187
H20 -2.798 0.659 -1.074 -0.265 0.035 0.143
H21 -1.140 3.355 0.951 0.018 0.007 -0.001
H22 -2.147 3.053 -0.456 -0.003 0.005 -0.004
H23 -2.805 2.793 1.166 0.018 -0.024 -0.008

FC(F)(F)O/C=C/C=C\C=C\CCl

Energy above the relaxed shape: 0.357 eV

atom x y z Fx Fy Fz
F1 -2.801 2.075 -3.681 0.301 0.176 0.597
C2 -2.621 2.777 -2.540 0.534 0.255 -0.712
F3 -3.767 2.799 -1.918 -1.092 -0.457 0.711
F4 -2.354 4.028 -2.860 0.585 -0.064 -0.135
O5 -1.615 2.288 -1.767 -0.737 -0.133 -0.687
C6 -1.793 0.965 -1.375 2.287 0.888 0.948
C7 -0.823 0.418 -0.625 0.408 1.448 -0.037
C8 -0.949 -0.889 -0.109 -1.601 -1.834 -0.593
C9 -0.066 -1.550 0.653 0.477 -0.749 0.520
C10 1.209 -1.034 1.107 0.545 -2.507 1.389
C11 2.072 -1.754 1.898 -1.544 0.027 -0.615
C12 3.336 -1.186 2.423 0.257 0.209 -2.214
Cl13 4.736 -2.167 1.771 -0.195 0.157 0.238
H14 -2.655 0.454 -1.648 -1.456 -0.539 -0.590
H15 0.063 1.017 -0.341 -0.710 -0.288 -0.375
H16 -1.873 -1.458 -0.432 1.078 0.724 0.507
H17 -0.297 -2.580 0.964 0.061 0.561 -0.178
H18 1.523 -0.090 0.820 0.413 1.790 -0.534
H19 1.789 -2.790 2.202 0.356 0.928 -0.206
H20 3.521 -0.158 2.031 -0.259 -0.796 0.694
H21 3.378 -1.288 3.468 0.293 0.203 1.269

O=C(O)C/C=C\C=N\C1CC1

Energy above the relaxed shape: 1.665 eV

atom x y z Fx Fy Fz
O1 1.837 -2.357 -2.322 1.758 -2.694 -3.538
C2 1.266 -1.610 -1.640 2.288 0.081 3.924
O3 0.089 -1.203 -1.795 -3.708 2.518 0.601
C4 1.977 -1.224 -0.322 -0.611 2.019 -0.151
C5 1.453 -1.906 0.868 -0.541 -1.838 1.393
C6 0.437 -1.562 1.685 -0.230 2.606 0.162
C7 -0.265 -0.186 1.583 1.650 -4.374 0.226
N8 -0.482 0.288 0.447 -1.411 1.627 -1.328
C9 -1.275 1.485 0.423 0.275 2.047 -0.828
C10 -0.898 2.585 -0.582 -0.819 -9.000 -2.796
C11 -2.254 1.749 -0.735 6.253 -1.362 0.601
H12 -0.131 -0.578 -1.000 -0.059 -0.797 -0.960
H13 1.824 -0.135 -0.207 0.137 -0.287 0.132
H14 3.026 -1.382 -0.449 0.471 -0.358 -0.128
H15 1.884 -2.880 1.171 0.057 0.608 -0.622
H16 0.197 -2.120 2.596 0.174 0.004 -0.527
H17 -0.607 0.197 2.501 -0.565 0.906 0.999
H18 -1.517 1.960 1.366 -0.187 -0.552 0.361
H19 -0.838 3.500 -0.333 -0.209 6.372 1.936
H20 -0.143 2.261 -1.304 -0.210 0.185 0.273
H21 -2.229 0.904 -1.398 -0.432 0.394 -0.584
H22 -3.032 2.289 -0.479 -4.082 1.892 0.856

O=CC(=S)Cc1ccco1

Energy above the relaxed shape: 0.246 eV

atom x y z Fx Fy Fz
O1 2.466 -0.563 1.069 0.221 -1.133 1.440
C2 2.596 0.116 0.109 -2.383 1.784 -0.511
C3 1.560 1.224 -0.230 -0.177 -1.517 1.992
S4 1.865 2.168 -1.453 0.230 1.106 -1.357
C5 0.321 1.265 0.681 -0.074 -0.746 -1.125
C6 -0.630 0.143 0.253 0.774 2.289 -0.338
C7 -0.863 -1.102 0.677 0.013 -0.690 0.116
C8 -1.858 -1.623 -0.209 -0.878 0.132 -0.511
C9 -2.183 -0.619 -1.090 0.940 -0.711 1.012
O10 -1.399 0.462 -0.826 -0.211 0.085 -0.040
H11 3.347 0.033 -0.626 1.431 -0.234 -0.973
H12 0.609 1.038 1.697 0.173 0.212 0.288
H13 -0.159 2.249 0.571 0.103 -0.464 0.197
H14 -0.334 -1.561 1.498 -0.206 -0.151 -0.108
H15 -2.351 -2.583 -0.180 0.179 0.036 0.058
H16 -2.864 -0.532 -1.908 -0.132 0.001 -0.142

N#C[C@](O)(CBr)C1CC1

Energy above the relaxed shape: 5.537 eV

atom x y z Fx Fy Fz
N1 -2.138 -1.150 -1.298 5.604 3.229 6.734
C2 -1.348 -0.725 -0.384 -5.725 -3.138 -7.747
C3 -0.242 -0.406 0.510 -0.396 -2.480 2.323
O4 0.156 -1.711 1.096 1.224 0.494 -0.620
C5 -0.794 0.416 1.684 9.069 4.172 -4.601
Br6 -2.001 -0.342 2.431 -9.823 -6.249 6.663
C7 1.009 0.086 -0.077 -3.578 1.734 -1.821
C8 1.153 -0.159 -1.525 13.117 3.499 4.601
C9 0.739 1.170 -1.405 -1.176 4.768 3.381
H10 -0.533 -2.292 1.417 -0.687 0.420 -0.094
H11 0.045 0.597 2.421 -0.653 0.557 -1.320
H12 -1.275 1.212 1.204 0.577 2.279 -0.399
H13 1.607 0.416 0.748 1.347 -0.038 -0.711
H14 2.339 -0.202 -1.739 -3.002 -0.561 -0.345
H15 0.533 -0.523 -2.068 -6.840 -6.392 -5.846
H16 -0.287 1.543 -1.615 0.465 -1.178 0.182
H17 1.314 2.101 -1.247 0.478 -1.118 -0.382

C=Cc1cccc2ccccc12

Energy above the relaxed shape: 3.735 eV

atom x y z Fx Fy Fz
C1 2.385 1.009 -2.240 0.771 -1.510 -5.349
C2 1.458 0.140 -1.924 -1.104 0.656 3.403
C3 0.971 -0.033 -0.507 5.792 0.663 -0.352
C4 1.938 -0.099 0.567 5.290 1.684 -12.625
C5 1.662 -0.273 1.736 -3.670 -0.563 14.220
C6 0.244 -0.324 2.256 4.177 -0.086 -7.721
C7 -0.665 -0.346 1.196 -1.561 0.462 3.744
C8 -2.086 -0.464 1.573 2.350 0.934 -3.566
C9 -3.033 -0.309 0.626 2.565 -0.849 2.593
C10 -2.681 -0.221 -0.663 -0.104 1.678 -6.743
C11 -1.418 -0.028 -1.139 1.513 -0.595 5.038
C12 -0.261 -0.052 -0.101 -6.834 -1.128 -3.018
H13 2.747 0.989 -3.363 -0.880 0.395 2.281
H14 2.969 1.557 -1.622 1.395 1.560 2.091
H15 0.863 -0.336 -2.615 -0.756 -1.123 -1.760
H16 3.079 0.032 0.231 -2.572 -0.448 0.750
H17 2.455 -0.206 2.559 -1.069 -0.351 -1.324
H18 0.071 -0.423 3.210 -1.186 -0.586 4.794
H19 -2.280 -0.573 2.553 -0.815 -0.417 3.165
H20 -3.974 -0.388 0.915 -4.233 -0.184 0.972
H21 -3.445 -0.095 -1.515 0.722 -0.512 1.695
H22 -1.155 0.105 -2.118 0.210 0.317 -2.288